Proton affinities (calculated, isolated molecules, 298.15 K, from a machine-learned potential, ±0.4 kcal/mol)

O=C(O)NC1CO1:

ion formed	atom	proton affinity (kcal/mol)
OC(=[OH+])NC1CO1	O	202.9

FC(F)(F)C=CS:

ion formed	atom	proton affinity (kcal/mol)
FC(F)(F)C=C[SH2+]	S	172.0

OB(O)CCCCl:

ion formed	atom	proton affinity (kcal/mol)
OB([OH2+])CCCCl	O	191.4

OCc1noc(F)n1:

ion formed	atom	proton affinity (kcal/mol)
OCc1noc(F)[nH+]1	N	194.1
OCc1nc(F)o[nH+]1	N	193.7
[OH2+]Cc1noc(F)n1	O	177.9

OCCPCCF:

ion formed	atom	proton affinity (kcal/mol)
OCC[PH2+]CCF	P	222.0
[OH2+]CCPCCF	O	199.7

OCC1C2C(Cl)C12:

ion formed	atom	proton affinity (kcal/mol)
[OH2+]CC1C2C(Cl)C12	O	184.9